# Bond dissociation enthalpies (calculated, gas phase, 298.15 K, from a machine-learned potential, ±0.5 kcal/mol)

## O=COCCO

bond	radicals formed	bond dissociation enthalpy (kcal/mol)
C-C	[CH2]OC=O + [CH2]O	87.2
C-H	O=COC[CH]O + [H]	91.3
C-O	[O]C=O + [CH2]CO	92.6
C-O	[CH2]COC=O + [OH]	95.4
C-H	O=[C]OCCO + [H]	99.1
C-H	O=CO[CH]CO + [H]	99.3
C-O	[CH]=O + [O]CCO	99.6
O-H	[O]CCOC=O + [H]	106.7

## C#CCn1cncn1

bond	radicals formed	bond dissociation enthalpy (kcal/mol)
C-N	C#C[CH2] + C1=NC=N[N]1	81.8
C-H	C#C[CH]n1cncn1 + [H]	83.7
C-C	[C]#C + [CH2]n1cncn1	116.4
C-H	C#CCn1cn[c]n1 + [H]	118.6
C-H	C#CCn1[c]ncn1 + [H]	119.0
C-H	[C]#CCn1cncn1 + [H]	134.2

## CCNC(=O)NCC

bond	radicals formed	bond dissociation enthalpy (kcal/mol)
C-C	[CH3] + [CH2]NC(=O)NCC	83.1
C-N	[CH2]C + CCNC([NH])=O	89.4
C-H	C[CH]NC(=O)NCC + [H]	92.2
C-N	CC[NH] + CCN[C]=O	93.1
N-H	CC[N]C(=O)NCC + [H]	101.2
C-H	[CH2]CNC(=O)NCC + [H]	101.7

## C#CC1CCC(SC)CC1

bond	radicals formed	bond dissociation enthalpy (kcal/mol)
C-S	C#CC1CC[CH]CC1 + C[S]	72.8
C-S	C#CC1CCC([S])CC1 + [CH3]	73.6
C-H	C#C[C]1CCC(SC)CC1 + [H]	87.5
C-H	C#CC1CC[C](SC)CC1 + [H]	92.6
C-H	C#CC1CCC(S[CH2])CC1 + [H]	93.3
C-H	C#CC1C[CH]C(SC)CC1 + [H]	98.6
C-H	C#CC1[CH]CC(SC)CC1 + [H]	100.0
C-C	[C]#C + CSC1CC[CH]CC1	124.6
C-H	[C]#CC1CCC(SC)CC1 + [H]	133.1

## COCNc1cccc(-c2ccccc2)c1

bond	radicals formed	bond dissociation enthalpy (kcal/mol)
C-N	[CH2]OC + [NH]c1cccc(-c2ccccc2)c1	74.5
C-O	C[O] + [CH2]Nc1cccc(-c2ccccc2)c1	81.1
C-O	[CH3] + [O]CNc1cccc(-c2ccccc2)c1	84.6
N-H	COC[N]c1cccc(-c2ccccc2)c1 + [H]	90.5
C-H	CO[CH]Nc1cccc(-c2ccccc2)c1 + [H]	93.6
C-H	[CH2]OCNc1cccc(-c2ccccc2)c1 + [H]	96.8
C-N	COC[NH] + [c]1cccc(-c2ccccc2)c1	101.9
C-H	COCNc1c[c]cc(-c2ccccc2)c1 + [H]	112.4
C-H	COCNc1cccc(-c2[c]cccc2)c1 + [H]	112.5
C-H	COCNc1cccc(-c2c[c]ccc2)c1 + [H]	112.5
C-H	COCNc1cccc(-c2cc[c]cc2)c1 + [H]	112.8
C-H	COCNc1[c]c(-c2ccccc2)ccc1 + [H]	112.8
C-H	COCNc1[c]ccc(-c2ccccc2)c1 + [H]	113.3
C-H	COCNc1cc[c]c(-c2ccccc2)c1 + [H]	113.4
C-C	COCNc1c[c]ccc1 + [c]1ccccc1	118.0

## CC(=O)NCC(C)CF

bond	radicals formed	bond dissociation enthalpy (kcal/mol)
C-C	[CH2]NC(C)=O + C[CH]CF	83.3
C-C	[CH3] + CC(CF)CN[C]=O	88.2
C-C	CC(=O)NC[CH]CF + [CH3]	90.6
C-C	C[CH]CNC(C)=O + [CH2]F	91.7
C-H	CC(=O)N[CH]C(C)CF + [H]	93.2
C-N	C[C]=O + CC(C[NH])CF	96.1
C-N	CC([NH])=O + [CH2]C(C)CF	96.5
C-H	C[C](CF)CNC(C)=O + [H]	97.8
C-H	[CH2]C(=O)NCC(C)CF + [H]	98.1
C-H	CC(=O)NCC(C)[CH]F + [H]	99.7
C-H	[CH2]C(CF)CNC(C)=O + [H]	102.3
N-H	CC(=O)[N]CC(C)CF + [H]	106.8
C-F	[CH2]C(C)CNC(C)=O + [F]	113.5